Computed deprotonation enthalpies (gas phase, 298.15 K, ±0.03 eV)

**COC(=O)c1cccc(C=CCC(N)=O)c1**

| ion formed | atom | deprotonation enthalpy (eV) |
| --- | --- | --- |
| COC(=O)c1cccc(C=C[CH-]C(N)=O)c1 | C | 15.007 |
| COC(=O)c1cccc(C=CCC([NH-])=O)c1 | N | 15.294 |

**COC(=O)c1cccc(C=CCN)c1**

| ion formed | atom | deprotonation enthalpy (eV) |
| --- | --- | --- |
| COC(=O)c1cccc(C=CC[NH-])c1 | N | 16.662 |

**COC(=O)c1cccc(C=CCO)c1**

| ion formed | atom | deprotonation enthalpy (eV) |
| --- | --- | --- |
| COC(=O)c1cccc(C=CC[O-])c1 | O | 15.883 |

**COC(=O)c1cccc(C=CCS(C)(=O)=O)c1**

| ion formed | atom | deprotonation enthalpy (eV) |
| --- | --- | --- |
| COC(=O)c1cccc(C=C[CH-]S(C)(=O)=O)c1 | C | 14.838 |
| [CH2-]S(=O)(=O)CC=Cc1cccc(C(=O)OC)c1 | C | 15.688 |

**COCC=Cc1cccc(C(=O)O)c1**

| ion formed | atom | deprotonation enthalpy (eV) |
| --- | --- | --- |
| COCC=Cc1cccc(C(=O)[O-])c1 | O | 14.636 |